Computed enthalpies of isomers (gas phase, 298.15 K)

**C5H7NO4 (±0.5 kcal/mol)**

{"isomer": "NC(=O)/C=C(\\O)CC(=O)O", "delta_h_relative_to_the_lowest_isomer_listed_kcal_per_mol": 0.0}
{"isomer": "C=C(C)N(C(=O)O)C(=O)O", "delta_h_relative_to_the_lowest_isomer_listed_kcal_per_mol": 3.3}
{"isomer": "NC(=O)CCC(=O)C(=O)O", "delta_h_relative_to_the_lowest_isomer_listed_kcal_per_mol": 3.7}
{"isomer": "COC(=O)CC(=O)C(N)=O", "delta_h_relative_to_the_lowest_isomer_listed_kcal_per_mol": 13.2}
{"isomer": "NC(=O)/C=C/C(=O)OCO", "delta_h_relative_to_the_lowest_isomer_listed_kcal_per_mol": 19.5}
{"isomer": "CO/C=N/C(=O)CC(=O)O", "delta_h_relative_to_the_lowest_isomer_listed_kcal_per_mol": 23.5}
{"isomer": "NC(=O)[C@@H]1O[C@H]1CC(=O)O", "delta_h_relative_to_the_lowest_isomer_listed_kcal_per_mol": 24.7}
{"isomer": "COCOC(=O)OCC#N", "delta_h_relative_to_the_lowest_isomer_listed_kcal_per_mol": 44.0}
{"isomer": "CC(=O)O/C=N\\OC(C)=O", "delta_h_relative_to_the_lowest_isomer_listed_kcal_per_mol": 53.0}
{"isomer": "CC(=O)CCC(=O)[N+](=O)[O-]", "delta_h_relative_to_the_lowest_isomer_listed_kcal_per_mol": 90.3}
{"isomer": "O=C1[C@@H](O)CC[C@@H]1[N+](=O)[O-]", "delta_h_relative_to_the_lowest_isomer_listed_kcal_per_mol": 92.9}
{"isomer": "CO[C@@H](C=O)/C=C/[N+](=O)[O-]", "delta_h_relative_to_the_lowest_isomer_listed_kcal_per_mol": 124.7}

**C15H22B2O5 (±0.3 kcal/mol)**

{"isomer": "OB(O)c1ccc(/C=C\\[C@@H]2CCCC[C@H](B(O)O)OC2)cc1", "delta_h_relative_to_the_lowest_isomer_listed_kcal_per_mol": 0.0}
{"isomer": "OB(O)c1ccc(/C=C\\[C@@H]2CCCC[C@@H](B(O)O)OC2)cc1", "delta_h_relative_to_the_lowest_isomer_listed_kcal_per_mol": 1.7}
{"isomer": "OB(O)c1ccc(/C=C/[C@@H]2CCCC[C@@H](B(O)O)OC2)cc1", "delta_h_relative_to_the_lowest_isomer_listed_kcal_per_mol": 1.8}
{"isomer": "OB(O)c1ccc(/C=C/[C@@H]2CCCC[C@H](B(O)O)OC2)cc1", "delta_h_relative_to_the_lowest_isomer_listed_kcal_per_mol": 3.6}

**C8H11NO3 (±0.2 kcal/mol)**

{"isomer": "CC(=O)NC/C=C/C(=O)CC=O", "delta_h_relative_to_the_lowest_isomer_listed_kcal_per_mol": 0.0}
{"isomer": "CC(=O)NC/C=C\\C(=O)CC=O", "delta_h_relative_to_the_lowest_isomer_listed_kcal_per_mol": 0.7}

**C10H14NO2P (±0.6 kcal/mol)**

{"isomer": "CC(=O)Nc1cccc(P(C)(C)=O)c1", "delta_h_relative_to_the_lowest_isomer_listed_kcal_per_mol": 0.0}
{"isomer": "CP(C)N(Cc1ccccc1)C(=O)O", "delta_h_relative_to_the_lowest_isomer_listed_kcal_per_mol": 22.0}
{"isomer": "CP(C)N[C@@H](C(=O)O)c1ccccc1", "delta_h_relative_to_the_lowest_isomer_listed_kcal_per_mol": 29.2}
{"isomer": "CP(C)[C@@H](Cc1ccncc1)C(=O)O", "delta_h_relative_to_the_lowest_isomer_listed_kcal_per_mol": 33.6}
{"isomer": "CP(C)C[C@@H](C(=O)O)c1ccncc1", "delta_h_relative_to_the_lowest_isomer_listed_kcal_per_mol": 35.9}
{"isomer": "CNc1ccc(P(C)C)c(C(=O)O)c1", "delta_h_relative_to_the_lowest_isomer_listed_kcal_per_mol": 36.4}
{"isomer": "COc1ccc(C[P@@H]NC(C)=O)cc1", "delta_h_relative_to_the_lowest_isomer_listed_kcal_per_mol": 42.8}
{"isomer": "CP(C)CC(=O)OCc1ccncc1", "delta_h_relative_to_the_lowest_isomer_listed_kcal_per_mol": 43.1}
{"isomer": "CP(C)C/C(=N\\O)Oc1ccccc1", "delta_h_relative_to_the_lowest_isomer_listed_kcal_per_mol": 87.4}
{"isomer": "CP(C)CCc1ccc([N+](=O)[O-])cc1", "delta_h_relative_to_the_lowest_isomer_listed_kcal_per_mol": 104.5}
{"isomer": "CP(C)C[C@@H](N=O)Oc1ccccc1", "delta_h_relative_to_the_lowest_isomer_listed_kcal_per_mol": 106.4}

**C10H12O3 (±0.2 kcal/mol)**

{"isomer": "C=C(CO/C=C\\c1ccco1)OC", "delta_h_relative_to_the_lowest_isomer_listed_kcal_per_mol": 0.0}
{"isomer": "C=C(CO/C=C/c1ccco1)OC", "delta_h_relative_to_the_lowest_isomer_listed_kcal_per_mol": 0.8}

**C9H13NO2 (±0.2 kcal/mol)**

{"isomer": "C=C(C)[C@@H]1CC[C@H](C(N)=O)C1=O", "delta_h_relative_to_the_lowest_isomer_listed_kcal_per_mol": 0.0}
{"isomer": "C=C(C)[C@@H]1CC[C@@H](C(N)=O)C1=O", "delta_h_relative_to_the_lowest_isomer_listed_kcal_per_mol": 0.1}

**C10H12N2O (±0.2 kcal/mol)**

{"isomer": "CN(/C=C/C=O)Cc1ccncc1", "delta_h_relative_to_the_lowest_isomer_listed_kcal_per_mol": 0.0}
{"isomer": "CN(/C=C\\C=O)Cc1ccncc1", "delta_h_relative_to_the_lowest_isomer_listed_kcal_per_mol": 4.7}

**C11H15NO3 (±0.2 kcal/mol)**

{"isomer": "CC(=O)C[C@@H]1C(=O)NC(=O)[C@H]1C1CCC1", "delta_h_relative_to_the_lowest_isomer_listed_kcal_per_mol": 0.0}
{"isomer": "CC(=O)C[C@@H]1C(=O)NC(=O)[C@@H]1C1CCC1", "delta_h_relative_to_the_lowest_isomer_listed_kcal_per_mol": 1.0}